**Reaction enthalpies from bond strengths (computed, gas phase, 298.15 K, bond dissociation enthalpies in kJ/mol, from a machine-learned potential, ±2 kJ/mol)**

CC(O)(O)CN + N → NCN + CC(O)O
Broken: C-C in CC(O)(O)CN 356.8, N-H in N 448.6
Formed: C-N in NCN 342.5, C-H in CC(O)O 401.4
ΔH = 805.4 - 743.9 = 61.5 kJ/mol

CC(=O)c1cccc(C(=O)NCC(F)(F)F)c1 + ClCl → O=C(CCl)c1cccc(C(=O)NCC(F)(F)F)c1 + Cl
Broken: C-H in CC(=O)c1cccc(C(=O)NCC(F)(F)F)c1 404.5, Cl-Cl in ClCl 242.0
Formed: C-Cl in O=C(CCl)c1cccc(C(=O)NCC(F)(F)F)c1 315.4, H-Cl in Cl 431.1
ΔH = 646.5 - 746.5 = -100.0 kJ/mol